Conformers (calculated, gas phase, atoms numbered as in the SMILES, hydrogens last, ±0.1 kcal/mol):

NN[C@H]1CC[C@H](/N=C\OC(=O)c2cnoc2)SC1

conformer	shape	ΔE (kcal/mol)
1	H19-N1-N2-C3 -150°; N1-N2-C3-C4 178°; C5-C6-N7-C8 157°; N7-C8-O9-C10 -178°; C8-O9-C10-O11 5°; N2 on C3 axial; N7 on C6 axial	0.00
2	H19-N1-N2-C3 -29°; N1-N2-C3-C4 164°; C5-C6-N7-C8 159°; N7-C8-O9-C10 -176°; C8-O9-C10-O11 12°; N2 on C3 equatorial; N7 on C6 equatorial	0.76
3	H19-N1-N2-C3 -30°; N1-N2-C3-C4 164°; C5-C6-N7-C8 156°; N7-C8-O9-C10 -173°; C8-O9-C10-O11 8°; N2 on C3 equatorial; N7 on C6 equatorial	1.13
4	H19-N1-N2-C3 -89°; N1-N2-C3-C4 170°; C5-C6-N7-C8 160°; N7-C8-O9-C10 -179°; C8-O9-C10-O11 9°; N2 on C3 axial; N7 on C6 axial	1.19
5	H19-N1-N2-C3 150°; N1-N2-C3-C4 61°; C5-C6-N7-C8 -69°; N7-C8-O9-C10 180°; C8-O9-C10-O11 -7°; N2 on C3 equatorial; N7 on C6 equatorial	3.40

NN[C@H]1CC[C@@H](/N=C/OC(=O)c2cnoc2)SC1

conformer	shape	ΔE (kcal/mol)
1	H19-N1-N2-C3 -93°; N1-N2-C3-C4 54°; C5-C6-N7-C8 -132°; N7-C8-O9-C10 -180°; C8-O9-C10-O11 1°; N2 on C3 axial; N7 on C6 equatorial	0.00
2	H19-N1-N2-C3 -92°; N1-N2-C3-C4 54°; C5-C6-N7-C8 -131°; N7-C8-O9-C10 -178°; C8-O9-C10-O11 2°; N2 on C3 axial; N7 on C6 equatorial	0.31
3	H19-N1-N2-C3 -87°; N1-N2-C3-C4 165°; C5-C6-N7-C8 -140°; N7-C8-O9-C10 179°; C8-O9-C10-O11 0°	4.59
4	H19-N1-N2-C3 90°; N1-N2-C3-C4 -65°; C5-C6-N7-C8 -129°; N7-C8-O9-C10 -178°; C8-O9-C10-O11 0°; N2 on C3 axial; N7 on C6 equatorial	4.71

CN(C)c1cc(NN)cs1

conformer	shape	ΔE (kcal/mol)
1	C1-N2-C4-C5 -154°; C5-C6-N7-N8 -165°; C6-N7-N8-H19 -83°	0.00
2	C1-N2-C4-C5 15°; C5-C6-N7-N8 46°; C6-N7-N8-H19 -89°	1.63
3	C1-N2-C4-C5 19°; C5-C6-N7-N8 169°; C6-N7-N8-H19 -86°	1.75
4	C1-N2-C4-C5 -15°; C5-C6-N7-N8 167°; C6-N7-N8-H19 -86°	1.80
5	C1-N2-C4-C5 14°; C5-C6-N7-N8 -41°; C6-N7-N8-H19 -87°	2.49

Fc1cnnc(S)c1

conformer	shape	ΔE (kcal/mol)
1	N5-C6-S7-H10 0°	0.00
2	N5-C6-S7-H10 -180°	1.56

Cl/C=C/OCCl

conformer	shape	ΔE (kcal/mol)
1	C2-C3-O4-C5 7°; C3-O4-C5-Cl6 -76°	0.00
2	C2-C3-O4-C5 -167°; C3-O4-C5-Cl6 -72°	0.77
3	C2-C3-O4-C5 1°; C3-O4-C5-Cl6 179°	2.62
4	C2-C3-O4-C5 -147°; C3-O4-C5-Cl6 -166°	4.21

CN(C)[C@H]1COC(=O)[C@H]1[S@@](C)=O

conformer	shape	ΔE (kcal/mol)
1	C1-N2-C4-C5 55°; C7-C9-S10-C11 -66°	0.00
2	C1-N2-C4-C5 -55°; C7-C9-S10-C11 -63°	3.60
3	C1-N2-C4-C5 -28°; C7-C9-S10-C11 -65°	3.74
4	C1-N2-C4-C5 54°; C7-C9-S10-C11 73°	4.32
5	C1-N2-C4-C5 167°; C7-C9-S10-C11 -62°	5.35